# Conformers of O=C1N[C@@H]([SiH3])[C@@H]1c1ccccc1, computed (gas phase, atoms numbered as in the SMILES, hydrogens last, ±0.4 kJ/mol)

conformer: shape | ΔE (kJ/mol)
1: C4-C6-C7-C8 129° | 0.00
2: C4-C6-C7-C8 51° | 0.12